Torsional energies of FC(F)[C@@H]1CCCO1 (computed, gas phase, the rest relaxed at each angle, atoms numbered as in the SMILES, hydrogens last, ±0.1 kcal/mol)

F1-C2-C4-C5 angle (degrees): torsional energy (kcal/mol)
-120: 3.6
-60: 0.4
0: 6.5
60: 2.1
120: 5.9
180: 1.2